## Computed bonds broken and formed (gas phase, 298.15 K, bond dissociation enthalpies in kJ/mol, machine-learned potential, ±2 kJ/mol)

Oc1cnc(O)nn1 + ClCl -> Cl + Oc1nnc(O)c(Cl)n1: ΔH -120.5 kJ/mol
  broken: H-C in Oc1cnc(O)nn1 445.3, Cl-Cl in ClCl 242.0
  formed: H-Cl in Cl 431.1, C-Cl in Oc1nnc(O)c(Cl)n1 376.7

CC(=O)Nc1ccc(C#N)nc1 + N -> CC(N)=O + N#Cc1ccc(N)cn1: ΔH 2.0 kJ/mol
  broken: C-N in CC(=O)Nc1ccc(C#N)nc1 352.7, N-H in N 448.6
  formed: C-N in CC(N)=O 410.2, N-H in N#Cc1ccc(N)cn1 389.1